## Electron affinities of radicals, calculated (gas phase, 298.15 K, from a machine-learned potential, ±0.6 kcal/mol)

| radical | anion | electron affinity (kcal/mol) |
| --- | --- | --- |
| C=CC(OC(=O)[CH]C)c1ccc(Cl)cc1 | C=CC(OC(=O)[CH-]C)c1ccc(Cl)cc1 | 43.1 |
| C=CC(OC(=O)[CH]C1CC1)C(F)F | C=CC(OC(=O)[CH-]C1CC1)C(F)F | 45.0 |
| C=C[C](OC(=O)CC1CC1)C(N)=O | C=C[C-](OC(=O)CC1CC1)C(N)=O | 41.1 |
| C=CC(OC(=O)[CH]C1CC1)C(N)=O | C=CC(OC(=O)[CH-]C1CC1)C(N)=O | 49.5 |
| C=CC(OC(=O)CC1CC1)C([NH])=O | C=CC(OC(=O)CC1CC1)C([NH-])=O | 76.6 |
| C=CC(OC(=O)[CH]C1CC1)C1CC1 | C=CC(OC(=O)[CH-]C1CC1)C1CC1 | 38.0 |
| C=CC(OC(=O)[CH]C1CO1)C(=C)C | C=CC(OC(=O)[CH-]C1CO1)C(=C)C | 50.1 |
| C=CC(OC(=O)[CH]C1CO1)c1ccc(OC)cc1 | C=CC(OC(=O)[CH-]C1CO1)c1ccc(OC)cc1 | 50.5 |
| C=CC(OC(=O)[CH]C=O)N(C)C | C=CC(OC(=O)[CH-]C=O)N(C)C | 68.4 |
| C=CC(OC(=O)[CH]CC#N)C1CCC1 | C=CC(OC(=O)[CH-]CC#N)C1CCC1 | 55.4 |
| C=CC(OC(=O)C[CH]C#N)C1CCC1 | C=CC(OC(=O)C[CH-]C#N)C1CCC1 | 42.4 |
| C=CC(OC(=O)[CH]CC#N)c1ccc(C#N)cc1 | C=CC(OC(=O)[CH-]CC#N)c1ccc(C#N)cc1 | 62.5 |
| C=CC(OC(=O)C[CH]C#N)c1ccc(C#N)cc1 | C=CC(OC(=O)C[CH-]C#N)c1ccc(C#N)cc1 | 51.2 |
| C=CC(OC(=O)[CH]CC(=O)O)c1cccs1 | C=CC(OC(=O)[CH-]CC(=O)O)c1cccs1 | 62.7 |
| C=CC(OC(=O)C[CH]C(=O)O)c1cccs1 | C=CC(OC(=O)C[CH-]C(=O)O)c1cccs1 | 49.4 |
| C=CC(OC(=O)CCC([O])=O)c1cccs1 | C=CC(OC(=O)CCC(=O)[O-])c1cccs1 | 87.1 |
| C=C[C](OC(=O)CCC(C)=O)C(=O)O | C=C[C-](OC(=O)CCC(C)=O)C(=O)O | 49.0 |
| C=CC(OC(=O)[CH]CC(C)=O)C(=O)O | C=CC(OC(=O)[CH-]CC(C)=O)C(=O)O | 67.0 |
| C=CC(OC(=O)CCC(C)=O)C([O])=O | C=CC(OC(=O)CCC(C)=O)C(=O)[O-] | 96.0 |
| C=CC(OC(=O)[CH]CCO)[N+](=O)[O-] | C=CC(OC(=O)[CH-]CCO)[N+](=O)[O-] | 61.5 |